Conformers of CS/C=C/[C@@H]1C[C@H]1C(C)=O (computed, gas phase, atoms numbered as in the SMILES, hydrogens last, from a machine-learned potential, ±0.1 kcal/mol)

{"conformer": "1", "shape": "C1-S2-C3-C4 -142°; C3-C4-C5-C6 -151°; C6-C7-C8-C9 -151°", "relative_energy_kcal_per_mol": 0.00}
{"conformer": "2", "shape": "C1-S2-C3-C4 140°; C3-C4-C5-C6 -150°; C6-C7-C8-C9 -153°", "relative_energy_kcal_per_mol": 0.08}
{"conformer": "3", "shape": "C1-S2-C3-C4 142°; C3-C4-C5-C6 -20°; C6-C7-C8-C9 -150°", "relative_energy_kcal_per_mol": 0.88}
{"conformer": "4", "shape": "C1-S2-C3-C4 -150°; C3-C4-C5-C6 -28°; C6-C7-C8-C9 -150°", "relative_energy_kcal_per_mol": 1.14}
{"conformer": "5", "shape": "C1-S2-C3-C4 -154°; C3-C4-C5-C6 -31°; C6-C7-C8-C9 -152°", "relative_energy_kcal_per_mol": 1.18}